Bond lengths and angles (calculated, gas phase, atoms numbered as in the SMILES, hydrogens last):

**CN(C)c1cc(C(C)(C)C)ccn1**

bond	length (Å)
C1-N2	1.451
N2-C3	1.446
N2-C4	1.378
C4:C5	1.413
C5:C6	1.384
C6-C7	1.523
C7-C8	1.526
C7-C9	1.533
C7-C10	1.532
C6:C11	1.402
C11:C12	1.380
C12:N13	1.337
N13:C4	1.336

angle	value (degrees)
C1-N2-C3	116.2
C1-N2-C4	117.9
C3-N2-C4	118.8
N2-C4-C5	121.0
N2-C4-N13	116.8
C5-C4-N13	122.2
C4-C5-C6	119.9
C5-C6-C7	122.6
C5-C6-C11	117.4
C7-C6-C11	120.0
C6-C7-C8	112.4
C6-C7-C9	109.0
C6-C7-C10	109.2
C8-C7-C9	108.4

**CN(C)c1cc(C2CC2)ccn1**

bond	length (Å)
C1-N2	1.451
N2-C3	1.445
N2-C4	1.378
C4:C5	1.408
C5:C6	1.387
C6-C7	1.481
C7-C8	1.509
C8-C9	1.495
C6:C10	1.397
C10:C11	1.384
C11:N12	1.334
N12:C4	1.340
C9-C7	1.510

angle	value (degrees)
C1-N2-C3	116.4
C1-N2-C4	118.0
C3-N2-C4	118.5
N2-C4-C5	121.3
N2-C4-N12	116.5
C5-C4-N12	122.2
C4-C5-C6	119.5
C5-C6-C7	122.1
C5-C6-C10	118.0
C7-C6-C10	119.9
C6-C7-C8	120.5
C6-C7-C9	120.4
C8-C7-C9	59.4
C7-C8-C9	60.3

**CN(C)c1cc(S(C)(=O)=O)ccn1**

bond	length (Å)
C1-N2	1.447
N2-C3	1.451
N2-C4	1.367
C4:C5	1.414
C5:C6	1.378
C6-S7	1.771
S7-C8	1.767
S7=O9	1.433
S7=O10	1.432
C6:C11	1.392
C11:C12	1.385
C12:N13	1.334
N13:C4	1.341

angle	value (degrees)
C1-N2-C3	117.1
C1-N2-C4	119.0
C3-N2-C4	118.7
N2-C4-C5	121.2
N2-C4-N13	117.2
C5-C4-N13	121.6
C4-C5-C6	117.7
C5-C6-S7	118.6
C5-C6-C11	121.4
S7-C6-C11	119.9
C6-S7-C8	102.7
C6-S7-O9	108.0
C6-S7-O10	108.2
C8-S7-O9	107.8

**CN(C)c1cc(S)ccn1**

bond	length (Å)
C1-N2	1.452
N2-C3	1.446
N2-C4	1.374
C4:C5	1.409
C5:C6	1.385
C6-S7	1.758
C6:C8	1.396
C8:C9	1.383
C9:N10	1.333
N10:C4	1.341

angle	value (degrees)
C1-N2-C3	116.5
C1-N2-C4	118.2
C3-N2-C4	118.7
N2-C4-C5	121.2
N2-C4-N10	116.7
C5-C4-N10	122.1
C4-C5-C6	118.7
C5-C6-S7	117.8
C5-C6-C8	119.4
S7-C6-C8	122.8
C6-C8-C9	117.2
C8-C9-N10	124.9
C9-N10-C4	117.6

**CN(C)c1ccnc(Br)c1**

bond	length (Å)
C1-N2	1.448
N2-C3	1.448
N2-C4	1.368
C4:C5	1.409
C5:C6	1.380
C6:N7	1.341
N7:C8	1.317
C8-Br9	1.900
C8:C10	1.386
C10:C4	1.404

angle	value (degrees)
C1-N2-C3	117.7
C1-N2-C4	118.9
C3-N2-C4	118.8
N2-C4-C5	122.0
N2-C4-C10	121.6
C5-C4-C10	116.4
C4-C5-C6	119.3
C5-C6-N7	124.8
C6-N7-C8	114.8
N7-C8-Br9	116.1
N7-C8-C10	126.6
Br9-C8-C10	117.3
C8-C10-C4	118.1

**CN(C)c1ccnc(Cl)c1**

bond	length (Å)
C1-N2	1.449
N2-C3	1.448
N2-C4	1.369
C4:C5	1.409
C5:C6	1.381
C6:N7	1.341
N7:C8	1.318
C8-Cl9	1.738
C8:C10	1.386
C10:C4	1.403

angle	value (degrees)
C1-N2-C3	117.5
C1-N2-C4	118.8
C3-N2-C4	118.7
N2-C4-C5	121.9
N2-C4-C10	121.7
C5-C4-C10	116.4
C4-C5-C6	119.2
C5-C6-N7	124.9
C6-N7-C8	114.9
N7-C8-Cl9	116.2
N7-C8-C10	126.4
Cl9-C8-C10	117.4
C8-C10-C4	118.2